**Electron affinities of radicals, calculated (isolated molecules, 298.15 K, ±2 kJ/mol)**

radical	anion	electron affinity (kJ/mol)
CCC[N]C(=O)Cc1ccccc1	CCC[N-]C(=O)Cc1ccccc1	277.4
CCCNC(=O)[CH]c1ccccc1	CCCNC(=O)[CH-]c1ccccc1	182.8
O=Cc1cccc([N]C[N+](=O)[O-])c1	O=Cc1cccc([N-]C[N+](=O)[O-])c1	277.1